**Geometry of C[P@](CCc1ccccc1)C(C)(C)[C@@H]1CCO[C@@H]1OC(F)(F)F, C17H24F3O2P, calculated (isolated molecules, Å, at the energy minimum)**

47
C17H24F3O2P
F -5.98 -1.54 0.22
H -2.40 -0.27 2.65
C -3.68 1.28 1.85
F -4.62 -2.48 -1.14
H -0.26 1.66 -1.29
O -3.80 -1.54 0.70
H 4.22 -0.49 -2.05
H -0.48 -1.56 2.33
H 3.50 2.03 1.33
H 3.37 -0.32 1.59
C 4.53 1.60 -2.36
C 1.97 -1.07 0.13
F -4.97 -3.35 0.80
C -4.83 -2.20 0.15
H -1.93 -2.21 -1.06
H 4.76 3.74 -2.39
H 0.72 0.38 -2.03
H 4.11 4.01 -0.02
H -1.81 -2.41 1.54
C 3.80 1.91 0.30
C -1.09 -1.53 -1.07
H -1.55 1.25 2.35
C 4.13 3.02 -0.46
C 3.81 0.63 -0.26
H 4.83 1.48 -3.40
H -0.20 -2.10 -1.34
C -0.92 -0.87 0.30
H -1.26 -0.79 -1.86
C -2.33 0.59 1.98
C 0.65 1.06 -1.19
H 1.98 -1.38 -0.92
H -3.57 2.36 1.69
C 4.20 0.49 -1.60
O -4.30 0.73 0.67
C 3.37 -0.57 0.53
P 0.65 0.18 0.43
C 4.50 2.87 -1.80
H -1.87 1.02 -0.05
H 4.09 -1.38 0.38
H 1.74 -1.95 0.73
H -4.33 1.11 2.70
C -0.84 -1.96 1.38
C -3.49 -0.25 0.13
H -3.66 -0.30 -0.94
C -2.07 0.13 0.55
H 1.49 1.74 -1.21
H -0.16 -2.74 1.07

Rotational constants (GHz): 0.598, 0.098, 0.094